Geometry, calculated (isolated molecules, Å, at the energy minimum):

24
C10H9F3N2
C -0.83 0.43 -0.27
H 0.56 1.59 4.59
C 0.55 0.06 1.63
C -0.64 -0.44 -2.36
C -0.05 -0.43 -1.06
H 0.40 -0.53 3.67
H 1.97 0.10 3.21
C -0.55 0.69 1.07
C 0.89 0.25 3.09
H -2.43 0.63 -3.10
C -1.73 0.39 -2.32
H -1.16 1.35 1.68
H 2.21 -1.27 1.30
H 0.95 2.29 3.17
H 1.69 -1.71 -1.06
H -2.57 1.55 -0.77
C 1.35 -0.80 0.85
N 0.42 1.54 3.59
F 1.05 -0.83 -3.93
F -0.13 -2.51 -3.31
C 1.07 -1.05 -0.48
N -1.85 0.92 -1.06
C -0.18 -1.19 -3.54
F -0.99 -1.01 -4.60

Structure: NCc1ccc2c(C(F)(F)F)c[nH]c2c1

24
C10H10F2OS
C -0.87 -0.51 -1.72
H 0.78 -2.35 3.76
C 0.58 -2.06 2.74
C 1.45 -2.02 1.69
H -0.37 -1.38 -2.15
F 2.73 3.04 -1.00
S -0.99 -1.57 2.29
O 0.14 0.50 -1.65
H -1.67 -0.19 -2.39
H -3.41 -0.35 -0.94
C -1.45 -0.84 -0.37
C 0.46 2.60 -0.64
C 1.86 2.30 -0.26
H 2.49 -2.28 1.77
C -0.51 -1.30 0.65
H -1.36 1.92 -1.48
H 1.35 -1.46 -0.45
F 2.08 2.65 1.04
H 0.08 3.57 -0.40
C 0.83 -1.58 0.49
C -2.77 -0.70 -0.16
C -0.32 1.71 -1.25
H -3.22 -0.95 0.79
H 2.13 1.25 -0.38

Structure: C=C(CO/C=C\C(F)F)c1cccs1